Electron affinities of radicals (computed, isolated molecules, 298.15 K, ±0.5 kcal/mol):

radical,anion,electron affinity (kcal/mol)
CC#CCNC(=O)[C](N)[SiH3],CC#CCNC(=O)[C-](N)[SiH3],35.3
CC#CCNC(=O)C([NH])[SiH3],CC#CCNC(=O)C([NH-])[SiH3],37.7
CC#CC[N]C(=O)C(N)[SiH3],CC#CC[N-]C(=O)C(N)[SiH3],72.3